# Isomers (calculated, gas phase, 298.15 K, machine-learned potential, ±1.2 kJ/mol)

## C11H15NO

isomer	ΔH relative to the lowest isomer listed (kJ/mol)
CC(C)(C)/N=C/C=C/c1ccco1	0
CC(C)(C)/N=C/C=C\c1ccco1	5
CC(C)(C)/N=C\C=C\c1ccco1	20
CC(C)(C)/N=C\C=C/c1ccco1	35

## C13H20ClN3O2

isomer	ΔH relative to the lowest isomer listed (kJ/mol)
O=[N+]([O-])[C@H]1CC[C@@H]2CC[C@@](Cl)(/N=C/[C@H]3CCNC3)[C@@H]21	0
O=[N+]([O-])[C@H]1CC[C@H]2CC[C@@](Cl)(/N=C/[C@H]3CCNC3)[C@@H]21	29
O=[N+]([O-])[C@H]1CC[C@H]2CC[C@](Cl)(/N=C\[C@H]3CCNC3)[C@@H]21	57
O=[N+]([O-])[C@H]1CC[C@@H]2CC[C@](Cl)(/N=C\[C@@H]3CCNC3)[C@H]21	70

## C6H11P

isomer	ΔH relative to the lowest isomer listed (kJ/mol)
C=C/C=C/P(C)C	0
C=CC(=C)P(C)C	7
C=C[P@H]CC(=C)C	38
CC=C=CP(C)C	48
CP(C)[C@H]1C=CC1	52
C=CCC[P@H]C=C	56
C=C=CCP(C)C	59
C=CC[P@H]C1CC1	70
P/C=C/C1CCC1	74
C#CC[P@H]C(C)C	88
C#CC[P@H]CCC	91

## C10H17F3O3SSi

isomer	ΔH relative to the lowest isomer listed (kJ/mol)
C[Si](C)(CC(=O)O)[C@H]1CCC[C@H](OC(F)(F)F)S1	0
C[Si](C)(CC(=O)O)[C@H]1CCC[C@@H](OC(F)(F)F)S1	8